Calculated conformers of CCO[C@@H]1C[C@@H]1C(=O)Nc1cnc(N)nc1CSC (gas phase, atoms numbered as in the SMILES, hydrogens last, ±0.1 kcal/mol)

| conformer | shape | energy above the lowest (kcal/mol) |
| --- | --- | --- |
| 1 | C1-C2-O3-C4 180°; C2-O3-C4-C5 -77°; C5-C6-C7-O8 114°; C6-C7-N9-C10 175°; C7-N9-C10-C11 118°; hydrogen bond N9-H···O3 1.89 Å | 0.00 |
| 2 | C1-C2-O3-C4 177°; C2-O3-C4-C5 -86°; C5-C6-C7-O8 102°; C6-C7-N9-C10 -179°; C7-N9-C10-C11 1°; hydrogen bond N9-H···O3 1.93 Å | 0.74 |
| 3 | C1-C2-O3-C4 -66°; C2-O3-C4-C5 173°; C5-C6-C7-O8 131°; C6-C7-N9-C10 176°; C7-N9-C10-C11 119°; hydrogen bond N9-H···O3 1.99 Å | 1.40 |
| 4 | C1-C2-O3-C4 79°; C2-O3-C4-C5 -86°; C5-C6-C7-O8 121°; C6-C7-N9-C10 177°; C7-N9-C10-C11 -44°; hydrogen bond N9-H···O3 1.94 Å | 2.02 |
| 5 | C1-C2-O3-C4 -174°; C2-O3-C4-C5 156°; C5-C6-C7-O8 134°; C6-C7-N9-C10 -179°; C7-N9-C10-C11 20°; hydrogen bond N9-H···O3 1.95 Å | 3.64 |